# Conformers, calculated (gas phase, atoms numbered as in the SMILES, hydrogens last, from a machine-learned potential, ±0.004 eV)

## C1C[C@H]2CCSCSC[C@H]2C1

conformer	shape	energy above the lowest (eV)
1	differs in other angles	0.000
2	differs in other angles	0.072
3	differs in other angles	0.080
4	differs in other angles	0.151
5	differs in other angles	0.199

## C1C[C@H]2CCSCSC[C@@H]2C1

conformer	shape	energy above the lowest (eV)
1	differs in other angles	0.000
2	differs in other angles	0.038
3	differs in other angles	0.067
4	differs in other angles	0.156
5	differs in other angles	0.183

## C1C[C@H]2CN[C@H]2C1

conformer	shape	energy above the lowest (eV)
1	differs in other angles	0.000
2	differs in other angles	0.114
3	differs in other angles	0.156

18
C1C[C@H]2CN[C@H]2C1 conformer 1, 0.000 eV
C 0.51 0.39 -1.44
C -0.79 0.92 -0.84
C -0.82 0.37 0.59
C -1.17 -1.13 0.73
N 0.28 -1.47 0.79
C 0.65 -0.04 0.91
C 1.50 0.43 -0.27
H 0.39 -0.65 -1.76
H 0.85 0.97 -2.30
H -0.76 2.01 -0.80
H -1.67 0.63 -1.41
H -1.32 1.02 1.29
H -1.72 -1.35 1.65
H -1.68 -1.58 -0.11
H 0.53 -2.03 1.60
H 1.04 0.25 1.88
H 2.37 -0.20 -0.42
H 1.83 1.46 -0.09

18
C1C[C@H]2CN[C@H]2C1 conformer 2, 0.114 eV
C 0.37 0.57 1.65
C -0.61 -0.50 1.16
C 0.03 -0.99 -0.14
C -0.88 -1.01 -1.39
N -0.52 0.41 -1.63
C 0.67 0.29 -0.74
C 0.77 1.33 0.38
H 1.25 0.09 2.09
H -0.06 1.22 2.42
H -1.57 -0.04 0.94
H -0.77 -1.30 1.88
H 0.68 -1.85 0.01
H -0.51 -1.69 -2.16
H -1.94 -1.19 -1.23
H -0.31 0.64 -2.59
H 1.60 0.13 -1.28
H 1.76 1.77 0.46
H 0.06 2.13 0.17

18
C1C[C@H]2CN[C@H]2C1 conformer 3, 0.156 eV
C -1.36 0.59 -0.88
C -1.25 0.45 0.64
C 0.26 0.48 0.91
C 0.97 -0.83 1.31
N 1.88 -0.70 0.14
C 0.98 0.32 -0.45
C -0.13 -0.15 -1.40
H -2.30 0.19 -1.28
H -1.31 1.64 -1.16
H -1.67 -0.50 0.96
H -1.79 1.24 1.17
H 0.58 1.33 1.50
H 1.50 -0.84 2.27
H 0.30 -1.69 1.27
H 1.98 -1.54 -0.41
H 1.52 1.18 -0.85
H 0.09 0.06 -2.45
H -0.27 -1.22 -1.30

## C1C[C@H]2CN[C@H]2CCN1

conformer	shape	energy above the lowest (eV)
1	differs in other angles	0.000
2	differs in other angles	0.004
3	differs in other angles	0.108
4	differs in other angles	0.179
5	differs in other angles	0.232

## C1C[C@H]2CN[C@@H]2CCN1

conformer	shape	energy above the lowest (eV)
1	differs in other angles	0.000
2	differs in other angles	0.055
3	differs in other angles	0.108

## C1C[C@H]2CN[C@H]3CC[C@H]3C[C@@H]2C1

conformer	shape	energy above the lowest (eV)
1	differs in other angles	0.000
2	differs in other angles	0.025
3	differs in other angles	0.082